## Computed electron affinities of radicals (isolated molecules, 298.15 K, ±2 kJ/mol)

| radical | anion | electron affinity (kJ/mol) |
| --- | --- | --- |
| [S]CC(CCCl)C1CC1 | [S-]CC(CCCl)C1CC1 | 223.0 |
| [NH]C(=O)c1nccc(O)n1 | [NH-]C(=O)c1nccc(O)n1 | 287.1 |
| C=C(C)[CH]C(=O)SC | C=C(C)[CH-]C(=O)SC | 195.6 |
| [C]#Cc1cnccc1N(C)C | [C-]#Cc1cnccc1N(C)C | 302.6 |